Relaxed molecules: computed positions (Å); atoms in the order of the SMILES, hydrogens last

**FCC(=S)OCS**

Bonds of each atom but hydrogen, with their lengths:
F1: C2 1.364
C2: F1 1.364, C3 1.508, H8 1.090, H9 1.091
C3: C2 1.508, S4 1.619, O5 1.334
S4: C3 1.619
O5: C3 1.334, C6 1.434
C6: O5 1.434, S7 1.793, H10 1.084, H11 1.085
S7: C6 1.793, H12 1.338

Angles: F1–C2–C3 112°, C2–C3–S4 125°, C2–C3–O5 107°, S4–C3–O5 128°, C3–O5–C6 118°, O5–C6–S7 114°

atom  x (Å)   y (Å)   z (Å)
F1    -2.712  1.395   0.109
C2    -1.982  0.261   0.314
C3    -0.505  0.497   0.123
S4    0.170   1.890   -0.350
O5    0.114   -0.649  0.412
C6    1.538   -0.709  0.252
S7    2.063   -0.995  -1.438
H8    -2.155  -0.097  1.329
H9    -2.304  -0.505  -0.393
H10   1.845   -1.572  0.832
H11   1.980   0.204   0.638
H12   1.947   0.280   -1.828

**CC(C)C[C@](O)(C#N)C=O**

Bonds of each atom but hydrogen, with their lengths:
C1: C2 1.525, H11 1.091, H12 1.089, H13 1.092
C2: C1 1.525, C3 1.523, C4 1.529, H14 1.090
C3: C2 1.523, H15 1.091, H16 1.090, H17 1.089
C4: C2 1.529, C5 1.536, H18 1.093, H19 1.093
C5: C4 1.536, O6 1.395, C7 1.483, C9 1.532
O6: C5 1.395, H20 0.968
C7: C5 1.483, N8 1.157
N8: C7 1.157
C9: C5 1.532, O10 1.203, H21 1.099
O10: C9 1.203

Angles: C1–C2–C3 111°, C1–C2–C4 108°, C3–C2–C4 113°, C2–C4–C5 115°, C4–C5–O6 111°, C4–C5–C7 111°, C4–C5–C9 108°, O6–C5–C7 111°, O6–C5–C9 110°, C7–C5–C9 105°, C5–C7–N8 176°, C5–C9–O10 121°

atom  x (Å)   y (Å)   z (Å)
C1    0.378   -2.445  0.239
C2    0.099   -0.998  0.631
C3    -1.326  -0.850  1.148
C4    0.403   -0.103  -0.571
C5    0.227   1.402   -0.322
O6    0.796   1.784   0.893
C7    -1.200  1.800   -0.395
N8    -2.298  2.136   -0.536
C9    0.912   2.153   -1.468
O10   1.795   2.939   -1.245
H11   1.398   -2.572  -0.126
H12   0.237   -3.108  1.091
H13   -0.306  -2.764  -0.550
H14   0.786   -0.712  1.428
H15   -2.053  -1.032  0.355
H16   -1.508  -1.574  1.942
H17   -1.515  0.141   1.557
H18   1.446   -0.255  -0.861
H19   -0.221  -0.389  -1.422
H20   1.388   2.524   0.695
H21   0.561   1.923   -2.484